Computed effects of one substituent (gas phase, 298.15 K, ±0.6 kcal/mol)

**Bond dissociation enthalpy**

substituent      molecule                        product                          bond dissociation enthalpy (kcal/mol)
carbamoyl        NC(=O)c1cncc(C=O)c1             NC(=O)c1[c]ncc(C=O)c1 + [H]      105.3
acetamido        CC(=O)Nc1cncc(C=O)c1            CC(=O)Nc1[c]ncc(C=O)c1 + [H]     106.2
cyclopropyl      O=Cc1cncc(C2CC2)c1              O=Cc1cn[c]c(C2CC2)c1 + [H]       106.5
vinyl            C=Cc1cncc(C=O)c1                C=Cc1[c]ncc(C=O)c1 + [H]         106.6
methoxy          COc1cncc(C=O)c1                 COc1[c]ncc(C=O)c1 + [H]          106.8
phenyl           O=Cc1cncc(-c2ccccc2)c1          O=Cc1cn[c]c(-c2ccccc2)c1 + [H]   107.0
ethyl            CCc1cncc(C=O)c1                 CCc1[c]ncc(C=O)c1 + [H]          107.1
aminomethyl      NCc1cncc(C=O)c1                 NCc1[c]ncc(C=O)c1 + [H]          107.1
hydroxymethyl    O=Cc1cncc(CO)c1                 O=Cc1cn[c]c(CO)c1 + [H]          107.2
mercapto         O=Cc1cncc(S)c1                  O=Cc1cn[c]c(S)c1 + [H]           107.3
benzyl           O=Cc1cncc(Cc2ccccc2)c1          O=Cc1cn[c]c(Cc2ccccc2)c1 + [H]   107.3
H                O=Cc1cccnc1 (3-formylpyridine)  O=Cc1cc[c]nc1 + [H]              107.6
formyl           O=Cc1cncc(C=O)c1                O=Cc1[c]ncc(C=O)c1 + [H]         107.8
acetoxy          CC(=O)Oc1cncc(C=O)c1            CC(=O)Oc1[c]ncc(C=O)c1 + [H]     108.1
trifluoromethyl  O=Cc1cncc(C(F)(F)F)c1           O=Cc1cn[c]c(C(F)(F)F)c1 + [H]    108.4
fluoro           O=Cc1cncc(F)c1                  O=Cc1cn[c]c(F)c1 + [H]           108.6
methoxycarbonyl  COC(=O)c1cncc(C=O)c1            COC(=O)c1[c]ncc(C=O)c1 + [H]     108.7
bromo            O=Cc1cncc(Br)c1                 O=Cc1cn[c]c(Br)c1 + [H]          108.9
methylsulfonyl   CS(=O)(=O)c1cncc(C=O)c1         CS(=O)(=O)c1[c]ncc(C=O)c1 + [H]  108.9
cyano            N#Cc1cncc(C=O)c1                N#Cc1[c]ncc(C=O)c1 + [H]         109.1

substituent     molecule                 product                          bond dissociation enthalpy (kcal/mol)
tert-butyl      CC(C)(C)c1cccc(OCF)c1    CC(C)(C)c1c[c]cc(OCF)c1 + [H]    112.5
methyl          Cc1cccc(OCF)c1           Cc1c[c]cc(OCF)c1 + [H]           112.6
ethyl           CCc1cccc(OCF)c1          CCc1c[c]cc(OCF)c1 + [H]          112.6
hydroxymethyl   OCc1cccc(OCF)c1          OCc1c[c]cc(OCF)c1 + [H]          112.6
aminomethyl     NCc1cccc(OCF)c1          NCc1c[c]cc(OCF)c1 + [H]          112.6
isopropyl       CC(C)c1cccc(OCF)c1       CC(C)c1c[c]cc(OCF)c1 + [H]       112.7
benzyl          FCOc1cccc(Cc2ccccc2)c1   FCOc1c[c]cc(Cc2ccccc2)c1 + [H]   112.7
H               FCOc1ccccc1              FCOc1c[c]ccc1 + [H]              112.7
mercapto        FCOc1cccc(S)c1           FCOc1c[c]cc(S)c1 + [H]           112.7
methoxy         COc1cccc(OCF)c1          COc1c[c]cc(OCF)c1 + [H]          112.7
phenyl          FCOc1cccc(-c2ccccc2)c1   FCOc1c[c]cc(-c2ccccc2)c1 + [H]   112.8
vinyl           C=Cc1cccc(OCF)c1         C=Cc1c[c]cc(OCF)c1 + [H]         112.9
bromo           FCOc1cccc(Br)c1          FCOc1c[c]cc(Br)c1 + [H]          112.9
chloro          FCOc1cccc(Cl)c1          FCOc1c[c]cc(Cl)c1 + [H]          113.0
acetamido       CC(=O)Nc1cccc(OCF)c1     CC(=O)Nc1c[c]cc(OCF)c1 + [H]     113.0
carbamoyl       NC(=O)c1cccc(OCF)c1      NC(=O)c1c[c]cc(OCF)c1 + [H]      113.1
acetyl          CC(=O)c1cccc(OCF)c1      CC(=O)c1c[c]cc(OCF)c1 + [H]      113.1
carboxy         O=C(O)c1cccc(OCF)c1      O=C(O)c1c[c]cc(OCF)c1 + [H]      113.2
methylsulfonyl  CS(=O)(=O)c1cccc(OCF)c1  CS(=O)(=O)c1c[c]cc(OCF)c1 + [H]  113.3
cyano           N#Cc1cccc(OCF)c1         N#Cc1c[c]cc(OCF)c1 + [H]         113.5

**Hydrolysis of the C(=O)-O bond with O**

substituent      molecule                           product                                reaction enthalpy (kcal/mol)
nitro            O=C(NC[N+](=O)[O-])OC[N+](=O)[O-]  O=C(O)NC[N+](=O)[O-] + O=[N+]([O-])CO  -0.6
acetyl           CC(=O)COC(=O)NC[N+](=O)[O-]        CC(=O)CO + O=C(O)NC[N+](=O)[O-]        0.8
carboxy          O=C(O)COC(=O)NC[N+](=O)[O-]        O=C(O)CO + O=C(O)NC[N+](=O)[O-]        1.1
trifluoromethyl  O=C(NC[N+](=O)[O-])OCC(F)(F)F      O=C(O)NC[N+](=O)[O-] + OCC(F)(F)F      1.2
methylthio       CSCOC(=O)NC[N+](=O)[O-]            CSCO + O=C(O)NC[N+](=O)[O-]            1.4
methoxy          COCOC(=O)NC[N+](=O)[O-]            COCO + O=C(O)NC[N+](=O)[O-]            1.5
cyano            N#CCOC(=O)NC[N+](=O)[O-]           N#CCO + O=C(O)NC[N+](=O)[O-]           1.6
carbamoyl        NC(=O)COC(=O)NC[N+](=O)[O-]        NC(=O)CO + O=C(O)NC[N+](=O)[O-]        2.3
ethynyl          C#CCOC(=O)NC[N+](=O)[O-]           C#CCO + O=C(O)NC[N+](=O)[O-]           2.8
aminomethyl      NCCOC(=O)NC[N+](=O)[O-]            NCCO + O=C(O)NC[N+](=O)[O-]            3.1
acetamido        CC(=O)NCOC(=O)NC[N+](=O)[O-]       CC(=O)NCO + O=C(O)NC[N+](=O)[O-]       3.3
hydroxy          O=C(NC[N+](=O)[O-])OCO             O=C(O)NC[N+](=O)[O-] + OCO             3.8
hydroxymethyl    O=C(NC[N+](=O)[O-])OCCO            O=C(O)NC[N+](=O)[O-] + OCCO            3.8
vinyl            C=CCOC(=O)NC[N+](=O)[O-]           C=CCO + O=C(O)NC[N+](=O)[O-]           4.0
benzyl           O=C(NC[N+](=O)[O-])OCCc1ccccc1     O=C(O)NC[N+](=O)[O-] + OCCc1ccccc1     4.2
cyclopropyl      O=C(NC[N+](=O)[O-])OCC1CC1         O=C(O)NC[N+](=O)[O-] + OCC1CC1         4.6
H                COC(=O)NC[N+](=O)[O-]              CO + O=C(O)NC[N+](=O)[O-]              4.9
dimethylamino    CN(C)COC(=O)NC[N+](=O)[O-]         CN(C)CO + O=C(O)NC[N+](=O)[O-]         5.0
isopropyl        CC(C)COC(=O)NC[N+](=O)[O-]         CC(C)CO + O=C(O)NC[N+](=O)[O-]         5.3
tert-butyl       CC(C)(C)COC(=O)NC[N+](=O)[O-]      CC(C)(C)CO + O=C(O)NC[N+](=O)[O-]      5.4